# Computed reaction enthalpies from bond strengths (gas phase, 298.15 K, bond dissociation enthalpies in kJ/mol, ±1.8 kJ/mol)

CC(C)(C)CPBr + O (water) -> CC(C)(C)O (tert-butanol) + CPBr; broken C-C in CC(C)(C)CPBr 345, O-H in O (water) 496; formed C-O in CC(C)(C)O (tert-butanol) 402, C-H in CPBr 413; ΔH 841 - 815 = 26 kJ/mol

CC(C)CP + Cl (hydrogen chloride) -> CC(C)Cl + CP (methylphosphine); broken C-C in CC(C)CP 348, Cl-H in Cl (hydrogen chloride) 431; formed C-Cl in CC(C)Cl 357, C-H in CP (methylphosphine) 410; ΔH 779 - 767 = 12 kJ/mol

CCPC + [H][H] (hydrogen) -> C (methane) + CPC; broken C-C in CCPC 353, H-H in [H][H] (hydrogen) 435; formed C-H in C (methane) 438, C-H in CPC 408; ΔH 788 - 846 = -58 kJ/mol

COC(=O)CPCl + ClCl (chlorine) -> COC(=O)C(Cl)PCl + Cl (hydrogen chloride); broken C-H in COC(=O)CPCl 391, Cl-Cl in ClCl (chlorine) 242; formed C-Cl in COC(=O)C(Cl)PCl 301, H-Cl in Cl (hydrogen chloride) 431; ΔH 633 - 732 = -99 kJ/mol